Calculated bond strengths (gas phase, 298.15 K, ±0.02 eV)

c1cn(C2CO2)nn1

| bond | radicals formed | bond dissociation enthalpy (eV) |
| --- | --- | --- |
| C-H | [c]1cnnn1C1CO1 + [H] | 5.271 |
| C-H | [c]1cn(C2CO2)nn1 + [H] | 5.194 |
| C-H | [CH]1OC1n1ccnn1 + [H] | 4.516 |
| C-H | c1cn([C]2CO2)nn1 + [H] | 4.515 |
| C-N | C1=CN=N[N]1 + [CH]1CO1 | 4.381 |

c1coc(-c2cnn[nH]2)c1

| bond | radicals formed | bond dissociation enthalpy (eV) |
| --- | --- | --- |
| C-C | [c]1ccco1 + [c]1cnn[nH]1 | 5.883 |
| C-H | [c]1ccc(-c2cnn[nH]2)o1 + [H] | 5.231 |
| C-H | [c]1ccoc1-c1cnn[nH]1 + [H] | 5.230 |
| C-H | [c]1coc(-c2cnn[nH]2)c1 + [H] | 5.220 |
| C-H | [c]1nn[nH]c1-c1ccco1 + [H] | 5.198 |
| N-H | C1=C(c2ccco2)[N]N=N1 + [H] | 4.156 |

c1csc(-c2cnn[nH]2)c1

| bond | radicals formed | bond dissociation enthalpy (eV) |
| --- | --- | --- |
| C-C | [c]1cccs1 + [c]1cnn[nH]1 | 5.688 |
| C-H | [c]1nn[nH]c1-c1cccs1 + [H] | 5.189 |
| C-H | [c]1ccc(-c2cnn[nH]2)s1 + [H] | 5.125 |
| C-H | [c]1csc(-c2cnn[nH]2)c1 + [H] | 5.028 |
| C-H | [c]1ccsc1-c1cnn[nH]1 + [H] | 4.993 |
| N-H | C1=C(c2cccs2)[N]N=N1 + [H] | 4.121 |

c1csc(-n2ccnn2)c1

| bond | radicals formed | bond dissociation enthalpy (eV) |
| --- | --- | --- |
| C-H | [c]1cnnn1-c1cccs1 + [H] | 5.262 |
| C-H | [c]1cn(-c2cccs2)nn1 + [H] | 5.199 |
| C-H | [c]1ccc(-n2ccnn2)s1 + [H] | 5.125 |
| C-H | [c]1ccsc1-n1ccnn1 + [H] | 5.046 |
| C-H | [c]1csc(-n2ccnn2)c1 + [H] | 5.026 |
| C-N | [c]1cccs1 + C1=CN=N[N]1 | 4.764 |

C1=NC1

| bond | radicals formed | bond dissociation enthalpy (eV) |
| --- | --- | --- |
| C-H | [CH]1C=N1 + [H] | 4.476 |
| C-H | [C]1=NC1 + [H] | 4.339 |

C1=NC1C1CC1

| bond | radicals formed | bond dissociation enthalpy (eV) |
| --- | --- | --- |
| C-H | [CH]1CC1C1C=N1 + [H] | 4.722 |
| C-C | [CH]1C=N1 + [CH]1CC1 | 4.487 |
| C-H | C1=NC1[C]1CC1 + [H] | 4.451 |
| C-H | C1=N[C]1C1CC1 + [H] | 4.370 |
| C-H | [C]1=NC1C1CC1 + [H] | 4.186 |